Computed bonds broken and formed (isolated molecules, 298.15 K, bond dissociation enthalpies in kJ/mol, ±2 kJ/mol)

CC(=O)c1cc(C(F)(F)F)[nH]n1 + hydrogen bromide, Br -> FC(F)(F)c1cc(Br)n[nH]1 + acetaldehyde, CC=O: ΔH 73.5 kJ/mol
  broken: C-C in CC(=O)c1cc(C(F)(F)F)[nH]n1 435.6, Br-H in hydrogen bromide, Br 364.7
  formed: C-Br in FC(F)(F)c1cc(Br)n[nH]1 353.9, C-H in acetaldehyde, CC=O 372.9

Clc1ccc2nc(Cl)[nH]c2c1 + hydrogen sulfide, S -> Sc1ccc2nc(Cl)[nH]c2c1 + hydrogen chloride, Cl: ΔH -12.1 kJ/mol
  broken: C-Cl in Clc1ccc2nc(Cl)[nH]c2c1 405.1, S-H in hydrogen sulfide, S 380.5
  formed: C-S in Sc1ccc2nc(Cl)[nH]c2c1 366.6, Cl-H in hydrogen chloride, Cl 431.1